Bond dissociation enthalpies, computed (gas phase, 298.15 K, some bonds left out, ±0.5 kcal/mol)

**O=[N+]([O-])OCCF**

| bond | radicals formed | bond dissociation enthalpy (kcal/mol) |
| --- | --- | --- |
| C-O | [O][N+](=O)[O-] + [CH2]CF | 81.7 |
| C-C | [CH2]O[N+](=O)[O-] + [CH2]F | 90.4 |
| C-F | [CH2]CO[N+](=O)[O-] + [F] (fluorine atom) | 111.4 |
| C-H | O=[N+]([O-])OC[CH]F + [H] (hydrogen atom) | 99.0 |
| N-O | O=[N+][O-] + [O]CCF | 40.9 |

**Clc1cccnn1**

| bond | radicals formed | bond dissociation enthalpy (kcal/mol) |
| --- | --- | --- |
| C-Cl | [Cl] (chlorine atom) + [c]1cccnn1 | 92.6 |
| C-H | Clc1[c]ccnn1 + [H] (hydrogen atom) | 112.7 |
| C-H | Clc1c[c]cnn1 + [H] (hydrogen atom) | 111.8 |
| C-H | Clc1cc[c]nn1 + [H] (hydrogen atom) | 109.7 |

**CCn1ccc(=O)cc1**

| bond | radicals formed | bond dissociation enthalpy (kcal/mol) |
| --- | --- | --- |
| C-C | [CH3] (methyl radical) + [CH2]n1ccc(=O)cc1 | 83.5 |
| C-N | [CH2]C (ethyl radical) + O=C1C=C[N]C=C1 | 76.2 |
| C-H | [CH2]Cn1ccc(=O)cc1 + [H] (hydrogen atom) | 102.6 |
| C-H | C[CH]n1ccc(=O)cc1 + [H] (hydrogen atom) | 92.7 |
| C-H | CCn1[c]cc(=O)cc1 + [H] (hydrogen atom) | 111.5 |
| C-H | CCn1c[c]c(=O)cc1 + [H] (hydrogen atom) | 115.6 |

**O=CC(=O)c1nnon1**

| bond | radicals formed | bond dissociation enthalpy (kcal/mol) |
| --- | --- | --- |
| C-C | [CH]=O (formyl radical) + O=[C]c1nnon1 | 71.4 |
| C-C | O=[C]C=O + [c]1nnon1 | 97.8 |
| C-H | O=[C]C(=O)c1nnon1 + [H] (hydrogen atom) | 84.4 |

**C=CC(S(C)=O)S(C)=O**

| bond | radicals formed | bond dissociation enthalpy (kcal/mol) |
| --- | --- | --- |
| C-C | [CH]=C (vinyl radical) + CS(=O)[CH]S(C)=O | 98.9 |
| C-S | C=C[CH]S(C)=O + C[S]=O | 37.9 |
| C-S | C=CC([S]=O)S(C)=O + [CH3] (methyl radical) | 54.6 |
| C-H | [CH]=CC(S(C)=O)S(C)=O + [H] (hydrogen atom) | 111.6 |
| C-H | C=[C]C(S(C)=O)S(C)=O + [H] (hydrogen atom) | 108.3 |
| C-H | C=C[C](S(C)=O)S(C)=O + [H] (hydrogen atom) | 86.5 |
| C-H | [CH2]S(=O)C(C=C)S(C)=O + [H] (hydrogen atom) | 101.7 |

**Oc1ccnc(O)c1**

| bond | radicals formed | bond dissociation enthalpy (kcal/mol) |
| --- | --- | --- |
| C-O | [OH] (hydroxyl radical) + Oc1c[c]ccn1 | 113.2 |
| C-O | Oc1c[c]ncc1 + [OH] (hydroxyl radical) | 115.3 |
| O-H | [O]c1ccnc(O)c1 + [H] (hydrogen atom) | 95.6 |
| C-H | Oc1[c]cnc(O)c1 + [H] (hydrogen atom) | 115.6 |
| C-H | Oc1c[c]nc(O)c1 + [H] (hydrogen atom) | 108.8 |
| O-H | [O]c1cc(O)ccn1 + [H] (hydrogen atom) | 97.9 |
| C-H | Oc1[c]c(O)ncc1 + [H] (hydrogen atom) | 115.6 |